Molecules in contact (calculated, isolated molecules, best geometry found, against the relaxed molecules far apart, machine-learned potential, ±0.004 eV)

| pair | energy gained on contact (eV) | closest contact |
| --- | --- | --- |
| N#C/C=C/O with fluoromethane, CF | 0.243 | H···F 1.85 Å |
| isobutane, CC(C)C with neopentane, CC(C)(C)C | 0.084 | H···H 2.36 Å |
| CO[P@@H]C with acetaldehyde, CC=O | 0.173 | H···O 2.56 Å |
| C=CC(=O)OC with acetonitrile, CC#N | 0.199 | H···N 2.51 Å |
| C[SiH2]CC(C)=O with dimethyl ether, COC | 0.197 | H···O 2.34 Å |
| methane, C with thiophene, c1ccsc1 | 0.062 | H···C 2.98 Å |
| acetate, CC(=O)[O-] with benzene, c1ccccc1 | 0.466 | O···H 2.17 Å |
| CCO[SiH2]CCl with acetic acid, CC(=O)O | 0.448 | O···H 1.75 Å |